Calculated bond strengths (isolated molecules, 298.15 K, some bonds left out, machine-learned potential, ±0.5 kcal/mol):

CC(=O)OCC(=O)N(C)CC(N)=O:

bond: radicals formed; bond dissociation enthalpy (kcal/mol)
- C-C: [CH2]N(C)C(=O)COC(C)=O + N[C]=O; 82.2
- C-O: CC([O])=O + [CH2]C(=O)N(C)CC(N)=O; 84.1
- C-C: [CH2]OC(C)=O + CN([C]=O)CC(N)=O; 85.9
- C-N: C[N]C(=O)COC(C)=O + [CH2]C(N)=O; 88.5
- C-N: CC(=O)OCC(=O)[N]CC(N)=O + methyl radical ([CH3]); 89.5
- C-N: CC(=O)OC[C]=O + C[N]CC(N)=O; 91.4
- C-H: CC(=O)OCC(=O)N(C)[CH]C(N)=O + hydrogen atom ([H]); 93.0
- C-H: CC(=O)O[CH]C(=O)N(C)CC(N)=O + hydrogen atom ([H]); 94.1
- C-H: [CH2]N(CC(N)=O)C(=O)COC(C)=O + hydrogen atom ([H]); 94.2
- C-C: methyl radical ([CH3]) + CN(CC(N)=O)C(=O)CO[C]=O; 97.2
- C-H: [CH2]C(=O)OCC(=O)N(C)CC(N)=O + hydrogen atom ([H]); 99.0
- C-O: acetyl radical (C[C]=O) + CN(CC(N)=O)C(=O)C[O]; 101.0
- C-N: CC(=O)OCC(=O)N(C)C[C]=O + amino radical ([NH2]); 102.0
- N-H: CC(=O)OCC(=O)N(C)CC([NH])=O + hydrogen atom ([H]); 116.0

COC(=O)c1cnc(S)cn1:

- C-S: COC(=O)c1cn[c]cn1 + sulfanyl radical ([SH]); 85.4
- S-H: COC(=O)c1cnc([S])cn1 + hydrogen atom ([H]); 86.8
- C-O: methyl radical ([CH3]) + [O]C(=O)c1cnc(S)cn1; 88.5
- C-H: [CH2]OC(=O)c1cnc(S)cn1 + hydrogen atom ([H]); 99.3
- C-O: methoxy radical (C[O]) + O=[C]c1cnc(S)cn1; 100.7
- C-C: CO[C]=O + Sc1cn[c]cn1; 101.3
- C-H: COC(=O)c1cnc(S)[c]n1 + hydrogen atom ([H]); 107.3
- C-H: COC(=O)c1[c]nc(S)cn1 + hydrogen atom ([H]); 109.6

CON1CCCCC1:

- C-O: methyl radical ([CH3]) + [O]N1CCCCC1; 54.0
- N-O: methoxy radical (C[O]) + C1CC[N]CC1; 55.8
- C-H: CON1[CH]CCCC1 + hydrogen atom ([H]); 95.1
- C-H: [CH2]ON1CCCCC1 + hydrogen atom ([H]); 96.4
- C-H: CON1CC[CH]CC1 + hydrogen atom ([H]); 99.4
- C-H: CON1C[CH]CCC1 + hydrogen atom ([H]); 100.2

O=NOCO:

- N-O: [N]=O + [O]CO; 39.1
- C-O: [O]N=O + [CH2]O; 62.0
- C-O: [CH2]ON=O + hydroxyl radical ([OH]); 97.4
- O-H: [O]CON=O + hydrogen atom ([H]); 105.9

NCCNC(=O)NCCc1ccccc1:

- C-C: [CH2]NC(=O)NCCN + benzyl radical ([CH2]c1ccccc1); 71.9
- C-C: [CH2]N + [CH2]NC(=O)NCCc1ccccc1; 76.8
- C-N: amino radical ([NH2]) + [CH2]CNC(=O)NCCc1ccccc1; 86.7
- C-H: N[CH]CNC(=O)NCCc1ccccc1 + hydrogen atom ([H]); 89.2
- C-H: NCCNC(=O)NC[CH]c1ccccc1 + hydrogen atom ([H]); 90.6
- C-N: [NH]C(=O)NCCN + [CH2]Cc1ccccc1; 91.6
- C-N: [CH2]CN + [NH]C(=O)NCCc1ccccc1; 91.8
- C-H: NC[CH]NC(=O)NCCc1ccccc1 + hydrogen atom ([H]); 92.1
- C-N: [NH]CCN + O=[C]NCCc1ccccc1; 94.0
- C-N: NCCN[C]=O + [NH]CCc1ccccc1; 94.2
- C-H: NCCNC(=O)N[CH]Cc1ccccc1 + hydrogen atom ([H]); 94.3
- N-H: [NH]CCNC(=O)NCCc1ccccc1 + hydrogen atom ([H]); 99.8
- N-H: NCCNC(=O)[N]CCc1ccccc1 + hydrogen atom ([H]); 101.7
- N-H: NCC[N]C(=O)NCCc1ccccc1 + hydrogen atom ([H]); 101.9
- C-C: [CH2]CNC(=O)NCCN + phenyl radical ([c]1ccccc1); 103.9
- C-H: NCCNC(=O)NCCc1cc[c]cc1 + hydrogen atom ([H]); 111.6
- C-H: NCCNC(=O)NCCc1[c]cccc1 + hydrogen atom ([H]); 112.2
- C-H: NCCNC(=O)NCCc1c[c]ccc1 + hydrogen atom ([H]); 112.5

Fc1ccc(C=CS)cc1:

- S-H: Fc1ccc(C=C[S])cc1 + hydrogen atom ([H]); 76.9
- C-S: [CH]=Cc1ccc(F)cc1 + sulfanyl radical ([SH]); 86.4
- C-H: Fc1ccc([C]=CS)cc1 + hydrogen atom ([H]); 103.4
- C-H: Fc1ccc(C=[C]S)cc1 + hydrogen atom ([H]); 103.8
- C-H: Fc1c[c]c(C=CS)cc1 + hydrogen atom ([H]); 110.7
- C-H: Fc1[c]cc(C=CS)cc1 + hydrogen atom ([H]); 115.2
- C-C: Fc1cc[c]cc1 + [CH]=CS; 117.0
- C-F: fluorine atom ([F]) + SC=Cc1cc[c]cc1; 126.6